Conformers (computed, isolated molecules, atoms numbered as in the SMILES, hydrogens last, machine-learned potential, ±0.4 kJ/mol):

**CS[C@@H]1C[C@@H](C#N)[C@@H](C(=O)n2nnc3c2CCCC3)CCO1**

{"conformer": "1", "shape": "C1-S2-C3-C4 -170°; C5-C8-C9-O10 107°; C8-C9-N11-N12 -4°", "relative_energy_kj_per_mol": 0.00}
{"conformer": "2", "shape": "C1-S2-C3-C4 -173°; C5-C8-C9-O10 20°; C8-C9-N11-N12 10°", "relative_energy_kj_per_mol": 6.62}
{"conformer": "3", "shape": "C1-S2-C3-C4 -172°; C5-C8-C9-O10 30°; C8-C9-N11-N12 1°", "relative_energy_kj_per_mol": 10.62}
{"conformer": "4", "shape": "C1-S2-C3-C4 63°; C5-C8-C9-O10 15°; C8-C9-N11-N12 4°", "relative_energy_kj_per_mol": 10.75}
{"conformer": "5", "shape": "C1-S2-C3-C4 67°; C5-C8-C9-O10 108°; C8-C9-N11-N12 -6°", "relative_energy_kj_per_mol": 11.39}

**CS[C@@H]1C[C@@H](C#N)[C@H](C(=O)n2nnc3c2CCCC3)CCO1**

{"conformer": "1", "shape": "C1-S2-C3-C4 -170°; C5-C8-C9-O10 -109°; C8-C9-N11-N12 2°", "relative_energy_kj_per_mol": 0.00}
{"conformer": "2", "shape": "C1-S2-C3-C4 -171°; C5-C8-C9-O10 -22°; C8-C9-N11-N12 -2°", "relative_energy_kj_per_mol": 2.92}
{"conformer": "3", "shape": "C1-S2-C3-C4 178°; C5-C8-C9-O10 -69°; C8-C9-N11-N12 12°", "relative_energy_kj_per_mol": 10.63}
{"conformer": "4", "shape": "C1-S2-C3-C4 -72°; C5-C8-C9-O10 -34°; C8-C9-N11-N12 2°", "relative_energy_kj_per_mol": 14.97}

**CS[C@@H]1C[C@H](C#N)[C@H](C(=O)n2nnc3c2CCCC3)CCO1**

{"conformer": "1", "shape": "C1-S2-C3-C4 -170°; C5-C8-C9-O10 -28°; C8-C9-N11-N12 -3°", "relative_energy_kj_per_mol": 0.00}
{"conformer": "2", "shape": "C1-S2-C3-C4 -171°; C5-C8-C9-O10 -33°; C8-C9-N11-N12 1°", "relative_energy_kj_per_mol": 0.04}
{"conformer": "3", "shape": "C1-S2-C3-C4 -170°; C5-C8-C9-O10 -42°; C8-C9-N11-N12 7°", "relative_energy_kj_per_mol": 5.61}
{"conformer": "4", "shape": "C1-S2-C3-C4 -171°; C5-C8-C9-O10 120°; C8-C9-N11-N12 -6°", "relative_energy_kj_per_mol": 8.71}
{"conformer": "5", "shape": "C1-S2-C3-C4 -171°; C5-C8-C9-O10 117°; C8-C9-N11-N12 -3°", "relative_energy_kj_per_mol": 9.11}

**CS[C@@H]1C[C@H](C(=O)CC2CCCCC2)C[C@H]1Br**

{"conformer": "1", "shape": "C1-S2-C3-C4 -169°; C4-C5-C6-O7 -28°; C5-C6-C8-C9 164°; C6-C8-C9-C10 -71°; C8 on C9 equatorial", "relative_energy_kj_per_mol": 0.00}
{"conformer": "2", "shape": "C1-S2-C3-C4 -170°; C4-C5-C6-O7 5°; C5-C6-C8-C9 -53°; C6-C8-C9-C10 -59°; C8 on C9 equatorial", "relative_energy_kj_per_mol": 1.23}
{"conformer": "3", "shape": "C1-S2-C3-C4 72°; C4-C5-C6-O7 -91°; C5-C6-C8-C9 -177°; C6-C8-C9-C10 -73°; C8 on C9 equatorial", "relative_energy_kj_per_mol": 7.18}
{"conformer": "4", "shape": "C1-S2-C3-C4 177°; C4-C5-C6-O7 -126°; C5-C6-C8-C9 51°; C6-C8-C9-C10 -178°; C8 on C9 equatorial", "relative_energy_kj_per_mol": 7.69}
{"conformer": "5", "shape": "C1-S2-C3-C4 -65°; C4-C5-C6-O7 -114°; C5-C6-C8-C9 138°; C6-C8-C9-C10 -66°; C8 on C9 equatorial", "relative_energy_kj_per_mol": 11.49}